Calculated heats of reaction (gas phase, 298.15 K, machine-learned potential, ±0.7 kcal/mol):

reaction	reaction enthalpy (kcal/mol)
O=Cc1nc2ccc(Cl)cc2[nH]1 + chlorine (ClCl) → O=Cc1nc2ccc(Cl)c(Cl)c2[nH]1 + hydrogen chloride (Cl)	-27.3
O=C(O)C1CCCO1 + chlorine (ClCl) → O=C(O)C1OCCC1Cl + hydrogen chloride (Cl)	-28.9
CC(=O)Nc1nncc(Cl)n1 + water (O) → acetic acid (CC(=O)O) + Nc1nncc(Cl)n1	-4.2